Geometry, calculated (gas phase, Å, at the energy minimum)

28
C12H16
H -0.6381 1.5337 1.4999
C 0.7798 -1.0527 -1.1835
H 0.0391 -0.4882 2.7899
C 0.8157 0.1721 2.4322
H -3.1376 -2.7897 -2.6926
H 0.1040 3.8216 0.3541
C 0.2234 -0.6017 0.0131
H 0.4975 -2.1495 -3.0012
C 0.0398 -1.8181 -2.0777
C 1.0320 0.2287 0.9369
H 1.4988 2.9832 -0.3148
C 1.2199 2.6683 1.8060
H 2.0579 0.3727 0.6204
C -2.0743 -3.0145 -2.7577
C 1.1355 3.5315 0.5543
H 1.8052 -0.7976 -1.4193
H 1.6917 0.2315 3.0623
C 0.4238 1.3983 1.6716
H -1.9460 -4.0740 -2.5322
C -1.8400 -1.7092 -0.6114
H 1.7264 4.4406 0.6555
H -1.7546 -2.8550 -3.7862
H 2.2619 2.4084 2.0098
C -1.1033 -0.9442 0.2836
C -1.2824 -2.1621 -1.8067
H -1.5740 -0.6096 1.1993
H 0.8662 3.2315 2.6727
H -2.8681 -1.9561 -0.3784
SMILES: CC[C@@H]1C[C@H]1c1ccc(C)cc1

25
C11H13Cl
H 0.3519 3.9553 -0.5232
H 0.7707 -2.6425 -1.1017
C -1.1713 3.0070 -1.6923
H 1.8555 -3.8746 -0.4532
H 2.4575 -2.2525 -0.7868
C -1.6841 0.7395 -1.1219
C -0.5010 -0.4722 0.6986
H 1.6807 -0.2413 0.7399
C -0.2145 3.0505 -0.6872
C 0.8958 -0.9152 1.0644
H -2.2604 -0.1592 -1.2981
H 0.1646 0.5864 2.5362
C 1.2368 -2.3792 0.9951
C -0.7283 0.7506 -0.1056
H 0.3806 -2.9555 1.3550
H 2.0632 -2.5943 1.6765
C -1.9117 1.8565 -1.9172
C 1.6010 -2.8165 -0.4173
H -2.6539 1.8358 -2.7015
H -1.1923 -1.2774 0.4825
Cl -1.4426 4.4081 -2.6750
H -0.4291 -1.1112 2.8271
H 0.7478 1.9736 0.8788
C -0.0002 1.9255 0.0982
C -0.0169 -0.3972 2.1286
SMILES: CC[C@@H]1C[C@H]1c1ccc(Cl)cc1